Bond strengths, computed (gas phase, 298.15 K, from a machine-learned potential, ±2 kJ/mol)

C=COC(C=C)c1ccc(C(F)(F)F)cc1

bond	radicals formed	bond dissociation enthalpy (kJ/mol)
C-O	[CH]=C (vinyl radical) + C=CC([O])c1ccc(C(F)(F)F)cc1	426
C-O	C=C[O] + C=C[CH]c1ccc(C(F)(F)F)cc1	183
C-C	C=CO[CH]c1ccc(C(F)(F)F)cc1 + [CH]=C (vinyl radical)	360
C-C	C=C[CH]OC=C + FC(F)(F)c1cc[c]cc1	362
C-C	C=COC(C=C)c1cc[c]cc1 + F[C](F)F	463
C-F	C=COC(C=C)c1ccc([C](F)F)cc1 + [F] (fluorine atom)	499
C-H	[CH]=COC(C=C)c1ccc(C(F)(F)F)cc1 + [H] (hydrogen atom)	471
C-H	C=[C]OC(C=C)c1ccc(C(F)(F)F)cc1 + [H] (hydrogen atom)	460
C-H	C=CO[C](C=C)c1ccc(C(F)(F)F)cc1 + [H] (hydrogen atom)	333
C-H	C=[C]C(OC=C)c1ccc(C(F)(F)F)cc1 + [H] (hydrogen atom)	459
C-H	[CH]=CC(OC=C)c1ccc(C(F)(F)F)cc1 + [H] (hydrogen atom)	467
C-H	C=COC(C=C)c1[c]cc(C(F)(F)F)cc1 + [H] (hydrogen atom)	474
C-H	C=COC(C=C)c1c[c]c(C(F)(F)F)cc1 + [H] (hydrogen atom)	478

C=COC(C=C)c1ccc([N+](=O)[O-])cc1

bond	radicals formed	bond dissociation enthalpy (kJ/mol)
C-O	[CH]=C (vinyl radical) + C=CC([O])c1ccc([N+](=O)[O-])cc1	426
C-O	C=C[O] + C=C[CH]c1ccc([N+](=O)[O-])cc1	180
C-C	C=CO[CH]c1ccc([N+](=O)[O-])cc1 + [CH]=C (vinyl radical)	355
C-C	C=C[CH]OC=C + O=[N+]([O-])c1cc[c]cc1	363
C-H	[CH]=COC(C=C)c1ccc([N+](=O)[O-])cc1 + [H] (hydrogen atom)	471
C-H	C=[C]OC(C=C)c1ccc([N+](=O)[O-])cc1 + [H] (hydrogen atom)	460
C-H	C=CO[C](C=C)c1ccc([N+](=O)[O-])cc1 + [H] (hydrogen atom)	321
C-H	C=[C]C(OC=C)c1ccc([N+](=O)[O-])cc1 + [H] (hydrogen atom)	459
C-H	[CH]=CC(OC=C)c1ccc([N+](=O)[O-])cc1 + [H] (hydrogen atom)	468
C-H	C=COC(C=C)c1[c]cc([N+](=O)[O-])cc1 + [H] (hydrogen atom)	475
C-H	C=COC(C=C)c1c[c]c([N+](=O)[O-])cc1 + [H] (hydrogen atom)	483
C-N	C=COC(C=C)c1cc[c]cc1 + O=[N+][O-]	309

C=COC(C=C)c1ccccc1

bond	radicals formed	bond dissociation enthalpy (kJ/mol)
C-O	[CH]=C (vinyl radical) + C=CC([O])c1ccccc1	425
C-O	C=C[O] + C=C[CH]c1ccccc1	183
C-C	C=CO[CH]c1ccccc1 + [CH]=C (vinyl radical)	362
C-C	C=C[CH]OC=C + [c]1ccccc1 (phenyl radical)	360
C-H	[CH]=COC(C=C)c1ccccc1 + [H] (hydrogen atom)	471
C-H	C=[C]OC(C=C)c1ccccc1 + [H] (hydrogen atom)	459
C-H	C=CO[C](C=C)c1ccccc1 + [H] (hydrogen atom)	323
C-H	C=[C]C(OC=C)c1ccccc1 + [H] (hydrogen atom)	458
C-H	[CH]=CC(OC=C)c1ccccc1 + [H] (hydrogen atom)	468
C-H	C=COC(C=C)c1[c]cccc1 + [H] (hydrogen atom)	472
C-H	C=COC(C=C)c1c[c]ccc1 + [H] (hydrogen atom)	471
C-H	C=COC(C=C)c1cc[c]cc1 + [H] (hydrogen atom)	472

C=COC(Cl)C=C

bond	radicals formed	bond dissociation enthalpy (kJ/mol)
C-O	[CH]=C (vinyl radical) + C=CC([O])Cl	420
C-O	C=C[O] + C=C[CH]Cl	212
C-Cl	C=C[CH]OC=C + [Cl] (chlorine atom)	287
C-C	C=CO[CH]Cl + [CH]=C (vinyl radical)	416
C-H	[CH]=COC(Cl)C=C + [H] (hydrogen atom)	477
C-H	C=[C]OC(Cl)C=C + [H] (hydrogen atom)	463
C-H	C=CO[C](Cl)C=C + [H] (hydrogen atom)	356
C-H	C=[C]C(Cl)OC=C + [H] (hydrogen atom)	461
C-H	[CH]=CC(Cl)OC=C + [H] (hydrogen atom)	468

C=COC(F)C=C

bond	radicals formed	bond dissociation enthalpy (kJ/mol)
C-O	[CH]=C (vinyl radical) + C=CC([O])F	412
C-O	C=C[O] + C=C[CH]F	237
C-F	C=C[CH]OC=C + [F] (fluorine atom)	427
C-C	C=CO[CH]F + [CH]=C (vinyl radical)	429
C-H	[CH]=COC(F)C=C + [H] (hydrogen atom)	476
C-H	C=[C]OC(F)C=C + [H] (hydrogen atom)	462
C-H	C=CO[C](F)C=C + [H] (hydrogen atom)	370
C-H	C=[C]C(F)OC=C + [H] (hydrogen atom)	468
C-H	[CH]=CC(F)OC=C + [H] (hydrogen atom)	467

C=COC([SiH3])C=C

bond	radicals formed	bond dissociation enthalpy (kJ/mol)
C-O	[CH]=C (vinyl radical) + C=CC([O])[SiH3]	379
C-O	C=C[O] + C=C[CH][SiH3]	193
C-Si	C=C[CH]OC=C + [SiH3]	273
C-C	C=CO[CH][SiH3] + [CH]=C (vinyl radical)	388
C-H	[CH]=COC([SiH3])C=C + [H] (hydrogen atom)	473
C-H	C=[C]OC([SiH3])C=C + [H] (hydrogen atom)	458
C-H	C=CO[C]([SiH3])C=C + [H] (hydrogen atom)	335
Si-H	C=COC([SiH2])C=C + [H] (hydrogen atom)	387
C-H	C=[C]C([SiH3])OC=C + [H] (hydrogen atom)	453
C-H	[CH]=CC([SiH3])OC=C + [H] (hydrogen atom)	466

C=CC=COP(=O)(O)O

bond	radicals formed	bond dissociation enthalpy (kJ/mol)
C-C	[CH]=C (vinyl radical) + [CH]=COP(=O)(O)O	498
C-O	[CH]=CC=C + [O]P(=O)(O)O	440
O-P	C=CC=C[O] + O=[P](O)O	333
O-P	C=CC=CO[P](=O)O + [OH] (hydroxyl radical)	515
C-H	[CH]=CC=COP(=O)(O)O + [H] (hydrogen atom)	468
C-H	C=[C]C=COP(=O)(O)O + [H] (hydrogen atom)	428
C-H	C=C[C]=COP(=O)(O)O + [H] (hydrogen atom)	442
C-H	C=CC=[C]OP(=O)(O)O + [H] (hydrogen atom)	472
O-H	C=CC=COP([O])(=O)O + [H] (hydrogen atom)	481

C=CCC=COP(=O)(O)O

bond	radicals formed	bond dissociation enthalpy (kJ/mol)
C-C	[CH]=C (vinyl radical) + [CH2]C=COP(=O)(O)O	362
C-C	[CH2]C=C (allyl radical) + [CH]=COP(=O)(O)O	377
C-O	[CH]=CCC=C + [O]P(=O)(O)O	441
O-P	C=CCC=C[O] + O=[P](O)O	364
O-P	C=CCC=CO[P](=O)O + [OH] (hydroxyl radical)	517
C-H	[CH]=CCC=COP(=O)(O)O + [H] (hydrogen atom)	469
C-H	C=[C]CC=COP(=O)(O)O + [H] (hydrogen atom)	452
C-H	C=C[CH]C=COP(=O)(O)O + [H] (hydrogen atom)	332
C-H	C=CC[C]=COP(=O)(O)O + [H] (hydrogen atom)	459
C-H	C=CCC=[C]OP(=O)(O)O + [H] (hydrogen atom)	462
O-H	C=CCC=COP([O])(=O)O + [H] (hydrogen atom)	484